Conformers (computed, gas phase, atoms numbered as in the SMILES, hydrogens last, ±0.4 kJ/mol)

O/N=C/[C@]1(F)C[C@@H](Cl)CCC[C@H]1Cl

conformer	shape	relative energy (kJ/mol)
1	H14-O1-N2-C3 178°; N2-C3-C4-F5 137°	0.00
2	H14-O1-N2-C3 179°; N2-C3-C4-F5 147°	5.59
3	H14-O1-N2-C3 179°; N2-C3-C4-F5 158°	8.44
4	H14-O1-N2-C3 -180°; N2-C3-C4-F5 148°	12.23
5	H14-O1-N2-C3 179°; N2-C3-C4-F5 8°	15.05

O/N=C\[C@]1(F)C[C@H](Cl)CCC[C@H]1Cl

conformer	shape	relative energy (kJ/mol)
1	H14-O1-N2-C3 179°; N2-C3-C4-F5 175°	0.00
2	H14-O1-N2-C3 180°; N2-C3-C4-F5 174°	3.16
3	H14-O1-N2-C3 178°; N2-C3-C4-F5 -179°	6.59
4	H14-O1-N2-C3 -180°; N2-C3-C4-F5 54°	11.56
5	H14-O1-N2-C3 -180°; N2-C3-C4-F5 51°	15.57

O/N=C\[C@]1(F)C[C@@H](Cl)CCC[C@H]1Cl

conformer	shape	relative energy (kJ/mol)
1	H14-O1-N2-C3 -178°; N2-C3-C4-F5 173°	0.00
2	H14-O1-N2-C3 179°; N2-C3-C4-F5 177°	4.49
3	H14-O1-N2-C3 -179°; N2-C3-C4-F5 175°	8.55
4	H14-O1-N2-C3 176°; N2-C3-C4-F5 -178°	12.23

O/N=C/[C@]1(F)CC[C@@H]2CCCN[C@H]2C1

conformer	shape	relative energy (kJ/mol)
1	H15-O1-N2-C3 -179°; N2-C3-C4-F5 -118°; C3 on C4 axial; F5 on C4 equatorial; C9 on C8 equatorial; N12 on C13 equatorial; C7 on C8 equatorial; C14 on C13 equatorial	0.00
2	H15-O1-N2-C3 179°; N2-C3-C4-F5 117°; C3 on C4 axial; F5 on C4 equatorial; C9 on C8 equatorial; N12 on C13 equatorial; C7 on C8 equatorial; C14 on C13 equatorial	0.49
3	H15-O1-N2-C3 -179°; N2-C3-C4-F5 -17°; C3 on C4 axial; F5 on C4 equatorial; C9 on C8 equatorial; N12 on C13 equatorial; C7 on C8 equatorial; C14 on C13 equatorial	12.21
4	H15-O1-N2-C3 -178°; N2-C3-C4-F5 -138°	23.84
5	H15-O1-N2-C3 179°; N2-C3-C4-F5 128°	24.95

O/N=C\[C@]1(F)CC[C@H]2CCCN[C@H]2C1

conformer	shape	relative energy (kJ/mol)
1	H15-O1-N2-C3 180°; N2-C3-C4-F5 178°; C3 on C4 equatorial; F5 on C4 axial; C9 on C8 equatorial; N12 on C13 axial; C7 on C8 axial; C14 on C13 equatorial	0.00
2	H15-O1-N2-C3 180°; N2-C3-C4-F5 -53°; C3 on C4 equatorial; F5 on C4 axial; C9 on C8 equatorial; N12 on C13 axial; C7 on C8 axial; C14 on C13 equatorial	12.77
3	H15-O1-N2-C3 179°; N2-C3-C4-F5 -56°; C3 on C4 axial; F5 on C4 equatorial; C9 on C8 axial; N12 on C13 equatorial; C7 on C8 equatorial; C14 on C13 axial	17.31
4	H15-O1-N2-C3 13°; N2-C3-C4-F5 -40°; C3 on C4 equatorial; F5 on C4 axial; C9 on C8 equatorial; N12 on C13 axial; C7 on C8 axial; C14 on C13 equatorial	20.58
5	H15-O1-N2-C3 180°; N2-C3-C4-F5 180°; C3 on C4 axial; F5 on C4 equatorial; C9 on C8 axial; N12 on C13 equatorial; C7 on C8 equatorial; C14 on C13 axial	27.36

O/N=C/[C@]1(F)CCC[C@H](OC(F)(F)F)C1

conformer	shape	relative energy (kJ/mol)
1	H16-O1-N2-C3 -179°; N2-C3-C4-F5 -132°; C8-C9-O10-C11 105°; C9-O10-C11-F12 -177°; C3 on C4 equatorial; F5 on C4 axial; O10 on C9 equatorial	0.00
2	H16-O1-N2-C3 -179°; N2-C3-C4-F5 -134°; C8-C9-O10-C11 129°; C9-O10-C11-F12 178°; C3 on C4 equatorial; F5 on C4 axial; O10 on C9 equatorial	0.10
3	H16-O1-N2-C3 179°; N2-C3-C4-F5 135°; C8-C9-O10-C11 117°; C9-O10-C11-F12 -58°; C3 on C4 equatorial; F5 on C4 axial; O10 on C9 equatorial	0.67
4	H16-O1-N2-C3 180°; N2-C3-C4-F5 133°; C8-C9-O10-C11 70°; C9-O10-C11-F12 -77°; C3 on C4 equatorial; F5 on C4 axial; O10 on C9 equatorial	4.00